**Reaction enthalpies from bond strengths, calculated (gas phase, 298.15 K, bond dissociation enthalpies in kJ/mol, from a machine-learned potential, ±2 kJ/mol)**

CC(=O)Nc1ccc2c(C(F)(F)F)c[nH]c2c1 + Cl -> CC(=O)Nc1ccc2c(Cl)c[nH]c2c1 + FC(F)F; broken C-C in CC(=O)Nc1ccc2c(C(F)(F)F)c[nH]c2c1 499, Cl-H in Cl 431; formed C-Cl in CC(=O)Nc1ccc2c(Cl)c[nH]c2c1 427, C-H in FC(F)F 446; ΔH 930 - 873 = 57 kJ/mol

C[SiH2]CN + Cl -> C[SiH2]Cl + CN; broken Si-C in C[SiH2]CN 325, Cl-H in Cl 431; formed Si-Cl in C[SiH2]Cl 473, C-H in CN 388; ΔH 756 - 861 = -105 kJ/mol